Calculated electron affinities of radicals (gas phase, 298.15 K, machine-learned potential, ±0.019 eV)

| radical | anion | electron affinity (eV) |
| --- | --- | --- |
| [CH2]C(=O)CC(C)S | [CH2-]C(=O)CC(C)S | 2.091 |
| CC(=O)[CH]C(C)S | CC(=O)[CH-]C(C)S | 2.093 |
| CS[CH]C(=O)Nc1cccc(N(C)C)c1 | CS[CH-]C(=O)Nc1cccc(N(C)C)c1 | 2.097 |
| [O]CC1CC1CCl | [O-]CC1CC1CCl | 2.240 |
| CC(=O)CC(C)[S] | CC(=O)CC(C)[S-] | 2.409 |
| CSCC(=O)[N]c1cccc(N(C)C)c1 | CSCC(=O)[N-]c1cccc(N(C)C)c1 | 2.786 |
| [O]C(C=CC(=O)c1ccncc1)C1CO1 | O=C(C=CC([O-])C1CO1)c1ccncc1 | 2.976 |